Calculated conformers (isolated molecules, atoms numbered as in the SMILES, hydrogens last, ±0.1 kcal/mol):

**C=CCSSCC**

conformer: shape | energy above the lowest (kcal/mol)
- 1: C1-C2-C3-S4 114°; C2-C3-S4-S5 -67°; C3-S4-S5-C6 94°; S4-S5-C6-C7 65° | 0.00
- 2: C1-C2-C3-S4 -112°; C2-C3-S4-S5 66°; C3-S4-S5-C6 87°; S4-S5-C6-C7 66° | 0.62
- 3: C1-C2-C3-S4 -113°; C2-C3-S4-S5 65°; C3-S4-S5-C6 96°; S4-S5-C6-C7 -65° | 0.72
- 4: C1-C2-C3-S4 -118°; C2-C3-S4-S5 -71°; C3-S4-S5-C6 -87°; S4-S5-C6-C7 -66° | 1.33
- 5: C1-C2-C3-S4 111°; C2-C3-S4-S5 68°; C3-S4-S5-C6 -94°; S4-S5-C6-C7 -64° | 1.36

**C=CCSSCC(C)(C)C**

- 1: C1-C2-C3-S4 -111°; C2-C3-S4-S5 68°; C3-S4-S5-C6 -94°; S4-S5-C6-C7 -93°; S5-C6-C7-C8 -61° | 0.00
- 2: C1-C2-C3-S4 -111°; C2-C3-S4-S5 65°; C3-S4-S5-C6 -94°; S4-S5-C6-C7 178°; S5-C6-C7-C8 61° | 0.30
- 3: C1-C2-C3-S4 -113°; C2-C3-S4-S5 66°; C3-S4-S5-C6 86°; S4-S5-C6-C7 -150°; S5-C6-C7-C8 -57° | 1.01
- 4: C1-C2-C3-S4 -111°; C2-C3-S4-S5 66°; C3-S4-S5-C6 85°; S4-S5-C6-C7 -180°; S5-C6-C7-C8 62° | 1.03
- 5: C1-C2-C3-S4 -118°; C2-C3-S4-S5 -69°; C3-S4-S5-C6 -87°; S4-S5-C6-C7 -92°; S5-C6-C7-C8 61° | 1.48